Electron affinities of radicals (calculated, gas phase, 298.15 K, from a machine-learned potential, ±0.018 eV)

radical,anion,electron affinity (eV)
OC(C[S])CCl,OC(C[S-])CCl,2.706
OC(Cl)C[S],OC(Cl)C[S-],2.766
[O]C(F)CCF,[O-]C(F)CCF,2.934